Geometry, calculated (isolated molecules, Å, at the energy minimum):

24
C10H10N2O2
H 0.5884 0.4321 -2.1841
C 1.9457 -2.1213 -0.4640
H -2.2147 3.8137 -0.7131
H 2.2625 -1.3474 -2.4307
C -2.5031 2.3081 1.0041
H -2.1455 0.2105 1.5731
C 1.7120 -1.2370 -1.5097
N 2.9320 -3.1780 -0.6285
C 1.2512 -2.0168 0.7308
H -0.4922 2.1163 -1.7001
C -1.0471 2.0180 -0.7838
H -3.5377 1.9960 0.8487
O 3.5252 -3.2443 -1.6979
C 0.0545 -0.1004 -0.1539
H -2.4954 3.0105 1.8350
N -0.8938 0.8761 0.0095
C 0.3123 -1.0124 0.8859
O 3.1132 -3.9423 0.3112
H -0.8597 1.3257 2.0616
H -0.2212 -0.9350 1.8202
C 0.7735 -0.2359 -1.3579
C -1.5908 1.0994 1.2799
C -1.9226 2.8808 -0.2630
H 1.4532 -2.7164 1.5265
SMILES: O=[N+]([O-])c1ccc(N2C=CCC2)cc1